Geometry, calculated (isolated molecules, Å, at the energy minimum)

**CCO[SiH2]CN, C3H11NOSi**

17
C3H11NOSi
C -0.4350 2.7376 0.1666
C -1.0499 1.4513 -0.3294
O -0.1019 0.4016 -0.1898
Si -0.4149 -1.1339 -0.6763
C 1.0399 -2.1385 -0.0945
N 1.2048 -1.9586 1.3529
H -0.1516 2.6411 1.2128
H -1.1457 3.5579 0.0721
H 0.4545 2.9778 -0.4123
H -1.3399 1.5494 -1.3797
H -1.9489 1.2098 0.2443
H -1.6840 -1.6037 -0.0800
H -0.5425 -1.1978 -2.1512
H 1.9250 -1.8759 -0.6873
H 0.8274 -3.1907 -0.2989
H 1.3391 -0.9789 1.5650
H 2.0235 -2.4484 1.6859

Rotational constants (GHz): 5.519, 1.388, 1.182

**CCO[SiH2]CO, C3H10O2Si**

16
C3H10O2Si
C 0.5762 2.5061 0.2766
C -0.5381 1.4906 0.2137
O 0.0266 0.1861 0.1413
Si -0.8880 -1.1748 0.0661
C 0.3905 -2.5150 -0.1904
O 1.2986 -2.1432 -1.2323
H 0.1657 3.5133 0.3347
H 1.1971 2.3310 1.1528
H 1.2015 2.4364 -0.6113
H -1.1723 1.5643 1.1015
H -1.1669 1.6642 -0.6637
H -1.8357 -1.0829 -1.0653
H -1.6610 -1.3717 1.3133
H 0.9288 -2.7245 0.7402
H -0.0775 -3.4493 -0.5008
H 1.5544 -1.2305 -1.0763

Rotational constants (GHz): 5.333, 1.444, 1.204